Proton affinities, computed (gas phase, 298.15 K, ±0.5 kcal/mol)

O=C(O)CNC(=O)CCc1ccccc1

| ion formed | atom | proton affinity (kcal/mol) |
| --- | --- | --- |
| O=C(O)CNC(=[OH+])CCc1ccccc1 | O | 218.3 |

C=Cc1nc(C)cs1

| ion formed | atom | proton affinity (kcal/mol) |
| --- | --- | --- |
| C=Cc1[nH+]c(C)cs1 | N | 223.3 |

CSCC(Cl)[N+](=O)[O-]

| ion formed | atom | proton affinity (kcal/mol) |
| --- | --- | --- |
| C[SH+]CC(Cl)[N+](=O)[O-] | S | 190.9 |

COC(=O)c1cccc2cc(C)[nH]c12

| ion formed | atom | proton affinity (kcal/mol) |
| --- | --- | --- |
| COC(=[OH+])c1cccc2cc(C)[nH]c12 | O | 206.6 |
| C[OH+]C(=O)c1cccc2cc(C)[nH]c12 | O | 184.9 |